# Calculated reaction energies (gas phase, 298.15 K, ±3 kJ/mol)

| reaction | type | reaction enthalpy (kJ/mol) | Gibbs energy of reaction (kJ/mol) |
| --- | --- | --- | --- |
| C=CNC(CC)CC#N ⇌ C=CNC(C=C)CC#N + [H][H] | reverse of the hydrogenation of the C=C bond | 134.0 | 98.2 |
| C=CNC(C=C)C(Cl)C#N + Cl ⇌ C=CNC(C=C)CC#N + ClCl | reverse of the chlorination of a saturated carbon | 98.5 | 96.7 |
| C=CC(CC#N)NCCO ⇌ C=CNC(C=C)CC#N + O | reverse of the addition of water to the C=C bond | 18.9 | -28.3 |
| C=CNC(CC#N)C(C)Cl ⇌ C=CNC(C=C)CC#N + Cl | reverse of the addition of hydrogen chloride to the C=C bond | 75.6 | 31.5 |
| CC(C)(C)C1C(=O)C=CCC1Cl ⇌ CC(C)(C)C1C=CC=CC1=O + Cl | reverse of the addition of hydrogen chloride to the C=C bond | 37.5 | -9.6 |
| CC(C)(C)C1C(=O)C2C=CC1CC2 ⇌ CC(C)(C)C1C=CC=CC1=O + C=C | reverse of the Diels-Alder reaction with ethylene | 119.4 | 62.3 |
| CC(C)(CCl)C1C=CC=CC1=O + Cl ⇌ CC(C)(C)C1C=CC=CC1=O + ClCl | reverse of the chlorination of a saturated carbon | 122.0 | 119.0 |
| CC(C)(C)C1C=CC=CC1O ⇌ CC(C)(C)C1C=CC=CC1=O + [H][H] | reverse of the hydrogenation of the C=O bond | 39.1 | 3.4 |